**Isomers of C10H10F2N2, calculated (gas phase, 298.15 K, from a machine-learned potential, ±1 kJ/mol)**

isomer,relative enthalpy (kJ/mol)
FC(F)[C@H]1C[C@@H]1/N=N/c1ccccc1,0
FC(F)[C@H]1C[C@H]1/N=N/c1ccccc1,2